## Bond dissociation enthalpies, computed (isolated molecules, 298.15 K, machine-learned potential, ±0.03 eV)

### C[Si](C)(C)C1CCC(CN)C(C(F)(F)F)C1

{"bond": "C-F", "radicals_formed": "C[Si](C)(C)C1CCC(CN)C([C](F)F)C1 + [F] (fluorine atom)", "bond_dissociation_enthalpy_ev": 5.505}
{"bond": "C-H", "radicals_formed": "[CH2][Si](C)(C)C1CCC(CN)C(C(F)(F)F)C1 + [H] (hydrogen atom)", "bond_dissociation_enthalpy_ev": 4.393}
{"bond": "C-H", "radicals_formed": "C[Si](C)(C)C1CCC(CN)[C](C(F)(F)F)C1 + [H] (hydrogen atom)", "bond_dissociation_enthalpy_ev": 4.334}
{"bond": "C-C", "radicals_formed": "C[Si](C)(C)C1C[CH]C(CN)CC1 + F[C](F)F", "bond_dissociation_enthalpy_ev": 4.332}
{"bond": "C-H", "radicals_formed": "C[Si](C)(C)C1C[CH]C(CN)C(C(F)(F)F)C1 + [H] (hydrogen atom)", "bond_dissociation_enthalpy_ev": 4.317}
{"bond": "N-H", "radicals_formed": "C[Si](C)(C)C1CCC(C[NH])C(C(F)(F)F)C1 + [H] (hydrogen atom)", "bond_dissociation_enthalpy_ev": 4.306}
{"bond": "C-H", "radicals_formed": "C[Si](C)(C)C1[CH]C(C(F)(F)F)C(CN)CC1 + [H] (hydrogen atom)", "bond_dissociation_enthalpy_ev": 4.291}
{"bond": "C-H", "radicals_formed": "C[Si](C)(C)C1[CH]CC(CN)C(C(F)(F)F)C1 + [H] (hydrogen atom)", "bond_dissociation_enthalpy_ev": 4.283}
{"bond": "C-H", "radicals_formed": "C[Si](C)(C)C1CC[C](CN)C(C(F)(F)F)C1 + [H] (hydrogen atom)", "bond_dissociation_enthalpy_ev": 4.236}
{"bond": "C-H", "radicals_formed": "C[Si](C)(C)[C]1CCC(CN)C(C(F)(F)F)C1 + [H] (hydrogen atom)", "bond_dissociation_enthalpy_ev": 4.104}
{"bond": "C-H", "radicals_formed": "C[Si](C)(C)C1CCC([CH]N)C(C(F)(F)F)C1 + [H] (hydrogen atom)", "bond_dissociation_enthalpy_ev": 4.037}
{"bond": "C-Si", "radicals_formed": "[CH3] (methyl radical) + C[Si](C)C1CCC(CN)C(C(F)(F)F)C1", "bond_dissociation_enthalpy_ev": 4.030}
{"bond": "C-Si", "radicals_formed": "C[Si](C)C + NCC1CC[CH]CC1C(F)(F)F", "bond_dissociation_enthalpy_ev": 3.805}
{"bond": "C-N", "radicals_formed": "[CH2]C1CCC([Si](C)(C)C)CC1C(F)(F)F + [NH2] (amino radical)", "bond_dissociation_enthalpy_ev": 3.740}
{"bond": "C-C", "radicals_formed": "C[Si](C)(C)C1CC[CH]C(C(F)(F)F)C1 + [CH2]N", "bond_dissociation_enthalpy_ev": 3.500}

### C[Si](C)(C)C1CCC(Cc2cnccn2)NC1

{"bond": "C-H", "radicals_formed": "C[Si](C)(C)C1CCC(Cc2cn[c]cn2)NC1 + [H] (hydrogen atom)", "bond_dissociation_enthalpy_ev": 4.674}
{"bond": "C-H", "radicals_formed": "C[Si](C)(C)C1CCC(Cc2cnc[c]n2)NC1 + [H] (hydrogen atom)", "bond_dissociation_enthalpy_ev": 4.647}
{"bond": "C-H", "radicals_formed": "C[Si](C)(C)C1CCC(Cc2[c]nccn2)NC1 + [H] (hydrogen atom)", "bond_dissociation_enthalpy_ev": 4.642}
{"bond": "C-C", "radicals_formed": "[CH2]C1CCC([Si](C)(C)C)CN1 + [c]1cnccn1", "bond_dissociation_enthalpy_ev": 4.391}
{"bond": "C-H", "radicals_formed": "[CH2][Si](C)(C)C1CCC(Cc2cnccn2)NC1 + [H] (hydrogen atom)", "bond_dissociation_enthalpy_ev": 4.388}
{"bond": "C-H", "radicals_formed": "C[Si](C)(C)C1C[CH]C(Cc2cnccn2)NC1 + [H] (hydrogen atom)", "bond_dissociation_enthalpy_ev": 4.382}
{"bond": "C-H", "radicals_formed": "C[Si](C)(C)C1[CH]CC(Cc2cnccn2)NC1 + [H] (hydrogen atom)", "bond_dissociation_enthalpy_ev": 4.259}
{"bond": "C-H", "radicals_formed": "C[Si](C)(C)[C]1CCC(Cc2cnccn2)NC1 + [H] (hydrogen atom)", "bond_dissociation_enthalpy_ev": 4.157}
{"bond": "N-H", "radicals_formed": "C[Si](C)(C)C1CCC(Cc2cnccn2)[N]C1 + [H] (hydrogen atom)", "bond_dissociation_enthalpy_ev": 4.091}
{"bond": "C-Si", "radicals_formed": "[CH3] (methyl radical) + C[Si](C)C1CCC(Cc2cnccn2)NC1", "bond_dissociation_enthalpy_ev": 4.027}
{"bond": "C-H", "radicals_formed": "C[Si](C)(C)C1[CH]NC(Cc2cnccn2)CC1 + [H] (hydrogen atom)", "bond_dissociation_enthalpy_ev": 3.933}
{"bond": "C-H", "radicals_formed": "C[Si](C)(C)C1CCC([CH]c2cnccn2)NC1 + [H] (hydrogen atom)", "bond_dissociation_enthalpy_ev": 3.904}
{"bond": "C-H", "radicals_formed": "C[Si](C)(C)C1CC[C](Cc2cnccn2)NC1 + [H] (hydrogen atom)", "bond_dissociation_enthalpy_ev": 3.898}
{"bond": "C-Si", "radicals_formed": "C[Si](C)C + [CH]1CCC(Cc2cnccn2)NC1", "bond_dissociation_enthalpy_ev": 3.860}
{"bond": "C-C", "radicals_formed": "C[Si](C)(C)C1CC[CH]NC1 + [CH2]c1cnccn1", "bond_dissociation_enthalpy_ev": 3.178}